**Bond dissociation enthalpy by substituent (computed, gas phase, 298.15 K, ±2 kJ/mol)**

substituent,molecule,product,bond dissociation enthalpy (kJ/mol)
aminomethyl,NCCC(N)CBr,[NH]C(CBr)CCN + [H],419.8
acetamido,CC(=O)NCC(N)CBr,CC(=O)NCC([NH])CBr + [H],420.7
methyl,CCC(N)CBr,CCC([NH])CBr + [H],423.6
acetyl,CC(=O)CC(N)CBr,CC(=O)CC([NH])CBr + [H],423.6
cyclopropyl,NC(CBr)CC1CC1,[NH]C(CBr)CC1CC1 + [H],423.7
isopropyl,CC(C)CC(N)CBr,CC(C)CC([NH])CBr + [H],424.3
ethynyl,C#CCC(N)CBr,C#CCC([NH])CBr + [H],425.1
H,CC(N)CBr,CC([NH])CBr + [H],425.3
methoxy,COCC(N)CBr,COCC([NH])CBr + [H],425.4
fluoro,NC(CF)CBr,[NH]C(CF)CBr + [H],425.5
ethyl,CCCC(N)CBr,CCCC([NH])CBr + [H],425.5
mercapto,NC(CS)CBr,[NH]C(CS)CBr + [H],426.0
phenyl,NC(CBr)Cc1ccccc1,[NH]C(CBr)Cc1ccccc1 + [H],427.1
trifluoromethyl,NC(CBr)CC(F)(F)F,[NH]C(CBr)CC(F)(F)F + [H],427.6
chloro,NC(CCl)CBr,[NH]C(CCl)CBr + [H],427.8
cyano,N#CCC(N)CBr,N#CCC([NH])CBr + [H],428.2
bromo,NC(CBr)CBr,[NH]C(CBr)CBr + [H],428.3
nitro,NC(CBr)C[N+](=O)[O-],[NH]C(CBr)C[N+](=O)[O-] + [H],428.4
hydroxymethyl,NC(CBr)CCO,[NH]C(CBr)CCO + [H],430.0
carboxy,NC(CBr)CC(=O)O,[NH]C(CBr)CC(=O)O + [H],432.0

substituent,molecule,product,bond dissociation enthalpy (kJ/mol)
dimethylamino,CN(C)c1cnc(S(C)(=O)=O)cn1,CN(C)c1cnc(S(C)(=O)=O)[c]n1 + [H],457.9
isopropyl,CC(C)c1cnc(S(C)(=O)=O)cn1,CC(C)c1cnc(S(C)(=O)=O)[c]n1 + [H],458.4
methyl,Cc1cnc(S(C)(=O)=O)cn1,Cc1cnc(S(C)(=O)=O)[c]n1 + [H],458.9
phenyl,CS(=O)(=O)c1cnc(-c2ccccc2)cn1,CS(=O)(=O)c1[c]nc(-c2ccccc2)cn1 + [H],459.1
cyclopropyl,CS(=O)(=O)c1cnc(C2CC2)cn1,CS(=O)(=O)c1[c]nc(C2CC2)cn1 + [H],459.5
methoxycarbonyl,COC(=O)c1cnc(S(C)(=O)=O)cn1,COC(=O)c1cnc(S(C)(=O)=O)[c]n1 + [H],460.5
ethynyl,C#Cc1cnc(S(C)(=O)=O)cn1,C#Cc1cnc(S(C)(=O)=O)[c]n1 + [H],460.8
H,CS(=O)(=O)c1cnccn1,CS(=O)(=O)c1[c]nccn1 + [H],460.8
amino,CS(=O)(=O)c1cnc(N)cn1,CS(=O)(=O)c1[c]nc(N)cn1 + [H],461.4
methylthio,CSc1cnc(S(C)(=O)=O)cn1,CSc1cnc(S(C)(=O)=O)[c]n1 + [H],462.5
hydroxy,CS(=O)(=O)c1cnc(O)cn1,CS(=O)(=O)c1[c]nc(O)cn1 + [H],462.7
acetamido,CC(=O)Nc1cnc(S(C)(=O)=O)cn1,CC(=O)Nc1cnc(S(C)(=O)=O)[c]n1 + [H],463.2
hydroxymethyl,CS(=O)(=O)c1cnc(CO)cn1,CS(=O)(=O)c1[c]nc(CO)cn1 + [H],463.4
mercapto,CS(=O)(=O)c1cnc(S)cn1,CS(=O)(=O)c1[c]nc(S)cn1 + [H],463.4
methoxy,COc1cnc(S(C)(=O)=O)cn1,COc1cnc(S(C)(=O)=O)[c]n1 + [H],463.8
cyano,CS(=O)(=O)c1cnc(C#N)cn1,CS(=O)(=O)c1[c]nc(C#N)cn1 + [H],464.0
acetoxy,CC(=O)Oc1cnc(S(C)(=O)=O)cn1,CC(=O)Oc1cnc(S(C)(=O)=O)[c]n1 + [H],464.8
chloro,CS(=O)(=O)c1cnc(Cl)cn1,CS(=O)(=O)c1[c]nc(Cl)cn1 + [H],464.9
nitro,CS(=O)(=O)c1cnc([N+](=O)[O-])cn1,CS(=O)(=O)c1[c]nc([N+](=O)[O-])cn1 + [H],467.0
fluoro,CS(=O)(=O)c1cnc(F)cn1,CS(=O)(=O)c1[c]nc(F)cn1 + [H],467.1